# Conformers, computed (isolated molecules, atoms numbered as in the SMILES, hydrogens last, from a machine-learned potential, ±0.4 kJ/mol)

## C[S@](=O)CSCc1ccc(F)cc1

| conformer | shape | energy above the lowest (kJ/mol) |
| --- | --- | --- |
| 1 | C1-S2-C4-S5 59°; S2-C4-S5-C6 74°; C4-S5-C6-C7 53°; S5-C6-C7-C8 -107° | 0.0 |
| 2 | C1-S2-C4-S5 178°; S2-C4-S5-C6 -77°; C4-S5-C6-C7 -56°; S5-C6-C7-C8 107° | 2.7 |
| 3 | C1-S2-C4-S5 -74°; S2-C4-S5-C6 -72°; C4-S5-C6-C7 -59°; S5-C6-C7-C8 107° | 6.8 |
| 4 | C1-S2-C4-S5 63°; S2-C4-S5-C6 80°; C4-S5-C6-C7 -148°; S5-C6-C7-C8 -97° | 8.7 |
| 5 | C1-S2-C4-S5 62°; S2-C4-S5-C6 81°; C4-S5-C6-C7 -169°; S5-C6-C7-C8 91° | 9.3 |

## C#C[C@H]1C[C@H]([C@H](O)P(C)C)C[C@@H]1Cc1cccc2cncc(C)c12

| conformer | shape | energy above the lowest (kJ/mol) |
| --- | --- | --- |
| 1 | C4-C5-C6-O7 -52°; C5-C6-O7-H31 -79°; C5-C6-P8-C9 -162°; C11-C12-C13-C14 63°; C12-C13-C14-C15 -96° | 0.0 |
| 2 | C4-C5-C6-O7 -57°; C5-C6-O7-H31 72°; C5-C6-P8-C9 -166°; C11-C12-C13-C14 62°; C12-C13-C14-C15 -98° | 4.1 |
| 3 | C4-C5-C6-O7 -63°; C5-C6-O7-H31 171°; C5-C6-P8-C9 -72°; C11-C12-C13-C14 73°; C12-C13-C14-C15 -99° | 5.2 |
| 4 | C4-C5-C6-O7 -66°; C5-C6-O7-H31 -176°; C5-C6-P8-C9 -66°; C11-C12-C13-C14 61°; C12-C13-C14-C15 -98° | 6.0 |
| 5 | C4-C5-C6-O7 -61°; C5-C6-O7-H31 169°; C5-C6-P8-C9 85°; C11-C12-C13-C14 178°; C12-C13-C14-C15 101° | 9.6 |